## Computed vibrations (gas phase, harmonic)

### CCO[C@]1(C)[C@@H](Cl)[C@H]1SCc1cccc([Si](C)(C)CN)c1[N+](=O)[O-], C16H25ClN2O3SSi

Frequencies (harmonic, cm-1): 24, 30, 40, 52, 56, 64, 72, 80, 82, 104, 112, 120, 126, 133, 148, 156, 162, 169, 180, 196, 208, 214, 229, 233, 237, 256, 262, 271, 276, 310, 321, 336, 348, 377, 395, 417, 440, 462, 486, 508, 556, 592, 612, 633, 691, 694, 697, 717, 719, 724, 740, 752, 768, 792, 799, 807, 824, 836, 842, 861, 866, 877, 893, 903, 921, 929, 943, 980, 1000, 1003, 1061, 1078, 1081, 1086, 1099, 1104, 1112, 1142, 1162, 1172, 1186, 1190, 1205, 1230, 1268, 1269, 1272, 1287, 1296, 1298, 1308, 1316, 1321, 1355, 1391, 1404, 1406, 1422, 1439, 1442, 1460, 1466, 1469, 1475, 1479, 1484, 1492, 1493, 1498, 1500, 1508, 1533, 1579, 1614, 1638, 1662, 2971, 3018, 3026, 3032, 3045, 3051, 3064, 3065, 3085, 3106, 3109, 3115, 3123, 3125, 3129, 3134, 3137, 3152, 3161, 3180, 3193, 3206, 3208, 3503, 3586
Zero-point energy: 247.2 kcal/mol
Entropy at 298.15 K (vibrations below 60 cm^-1 counted as 60): 767.0 J/(mol K)
Rotational constants (GHz): 0.365, 0.121, 0.113

### CCO[C@]1(C)[C@H](Oc2cccnn2)CC[C@H]2CCCC[C@]21C, C18H28N2O2

Frequencies (harmonic, cm-1): 34, 35, 42, 52, 68, 92, 122, 142, 153, 178, 202, 217, 223, 241, 253, 275, 283, 300, 324, 338, 354, 356, 373, 386, 389, 420, 439, 472, 493, 508, 538, 554, 561, 592, 619, 637, 663, 734, 754, 779, 814, 823, 826, 833, 854, 877, 884, 888, 902, 920, 937, 957, 974, 987, 996, 1005, 1016, 1023, 1031, 1043, 1057, 1059, 1071, 1090, 1099, 1111, 1117, 1123, 1140, 1152, 1165, 1179, 1184, 1186, 1206, 1225, 1232, 1235, 1242, 1261, 1290, 1300, 1311, 1314, 1326, 1337, 1353, 1359, 1370, 1378, 1389, 1392, 1396, 1398, 1404, 1406, 1412, 1417, 1429, 1431, 1478, 1484, 1488, 1489, 1491, 1496, 1498, 1502, 1508, 1513, 1515, 1521, 1527, 1538, 1598, 1639, 3028, 3028, 3029, 3036, 3038, 3039, 3043, 3044, 3052, 3054, 3063, 3067, 3070, 3074, 3078, 3080, 3089, 3102, 3115, 3124, 3128, 3130, 3139, 3150, 3152, 3195, 3207, 3219
Zero-point energy: 277.6 kcal/mol
Entropy at 298.15 K (vibrations below 60 cm^-1 counted as 60): 618.5 J/(mol K)
Rotational constants (GHz): 0.438, 0.200, 0.162

### CCO[C@]1(C)[C@H](Oc2cccnn2)CC[C@H]2CCCC[C@@]21C, C18H28N2O2

Frequencies (harmonic, cm-1): 31, 37, 50, 55, 72, 97, 130, 145, 178, 184, 207, 219, 221, 232, 256, 272, 290, 316, 321, 337, 352, 360, 385, 386, 420, 423, 445, 454, 474, 509, 536, 543, 559, 584, 609, 636, 647, 723, 754, 763, 805, 814, 826, 839, 863, 866, 880, 883, 924, 933, 936, 948, 956, 990, 996, 1003, 1004, 1023, 1033, 1040, 1057, 1060, 1072, 1092, 1103, 1117, 1118, 1121, 1137, 1144, 1172, 1180, 1183, 1197, 1202, 1218, 1222, 1239, 1244, 1267, 1279, 1299, 1316, 1332, 1333, 1340, 1354, 1363, 1371, 1378, 1382, 1387, 1392, 1397, 1406, 1410, 1412, 1418, 1424, 1429, 1477, 1484, 1488, 1490, 1491, 1493, 1498, 1502, 1505, 1512, 1514, 1522, 1528, 1537, 1598, 1639, 3018, 3020, 3022, 3030, 3032, 3038, 3039, 3046, 3048, 3055, 3061, 3063, 3069, 3072, 3076, 3093, 3100, 3111, 3112, 3119, 3127, 3134, 3140, 3141, 3150, 3194, 3206, 3219
Zero-point energy: 277.6 kcal/mol
Entropy at 298.15 K (vibrations below 60 cm^-1 counted as 60): 614.9 J/(mol K)
Rotational constants (GHz): 0.538, 0.179, 0.153

### CCO[C@]1(C)C[C@@](N)(NC(=O)CP(C)C)[C@@H]1P(C)C, C13H28N2O2P2

Frequencies (harmonic, cm-1): 22, 27, 31, 47, 58, 63, 79, 100, 116, 129, 154, 184, 190, 197, 208, 211, 217, 225, 231, 235, 245, 253, 259, 261, 285, 293, 297, 313, 324, 338, 371, 419, 430, 462, 496, 511, 566, 611, 636, 686, 688, 722, 727, 730, 754, 780, 793, 797, 825, 826, 842, 854, 878, 889, 909, 923, 929, 938, 948, 956, 965, 973, 982, 987, 1020, 1030, 1111, 1115, 1143, 1150, 1156, 1177, 1190, 1209, 1212, 1237, 1262, 1278, 1309, 1310, 1315, 1318, 1325, 1332, 1338, 1358, 1401, 1410, 1432, 1453, 1458, 1462, 1465, 1468, 1468, 1476, 1479, 1482, 1483, 1492, 1497, 1505, 1510, 1523, 1535, 1657, 1710, 3000, 3020, 3023, 3026, 3034, 3034, 3041, 3047, 3056, 3063, 3081, 3108, 3110, 3112, 3115, 3117, 3121, 3123, 3123, 3126, 3127, 3130, 3132, 3134, 3148, 3484, 3572, 3624
Zero-point energy: 253.7 kcal/mol
Entropy at 298.15 K (vibrations below 60 cm^-1 counted as 60): 693.0 J/(mol K)
Rotational constants (GHz): 0.499, 0.174, 0.154

### CCO[C@]1(C)C[C@@](P(C)C)(C(F)(F)F)O[C@]1(C)Cl, C11H19ClF3O2P

Frequencies (harmonic, cm-1): 24, 43, 68, 73, 86, 110, 129, 152, 166, 181, 200, 211, 217, 239, 242, 253, 264, 271, 286, 295, 299, 313, 330, 346, 370, 373, 392, 411, 466, 474, 535, 559, 599, 614, 656, 686, 714, 732, 777, 780, 825, 830, 839, 886, 898, 920, 945, 955, 970, 974, 1002, 1053, 1089, 1106, 1119, 1142, 1148, 1167, 1178, 1190, 1197, 1216, 1237, 1264, 1279, 1315, 1319, 1333, 1336, 1346, 1402, 1411, 1420, 1434, 1465, 1473, 1480, 1484, 1485, 1491, 1494, 1496, 1505, 1510, 1520, 1528, 3021, 3038, 3044, 3049, 3057, 3064, 3068, 3079, 3123, 3128, 3130, 3134, 3137, 3138, 3139, 3150, 3152, 3160, 3164
Zero-point energy: 185.3 kcal/mol
Entropy at 298.15 K (vibrations below 60 cm^-1 counted as 60): 609.9 J/(mol K)
Rotational constants (GHz): 0.555, 0.266, 0.237

### CCO[C@]1(C)C[C@@](P(C)C)(C(F)(F)F)O[C@@]1(C)Cl, C11H19ClF3O2P

Frequencies (harmonic, cm-1): 40, 55, 72, 78, 85, 113, 130, 161, 165, 168, 183, 201, 211, 226, 240, 248, 257, 260, 267, 286, 296, 320, 333, 346, 367, 373, 389, 416, 440, 492, 536, 556, 590, 606, 662, 687, 724, 730, 772, 790, 822, 826, 831, 878, 890, 920, 938, 950, 972, 986, 1003, 1037, 1086, 1102, 1116, 1148, 1165, 1176, 1182, 1183, 1198, 1211, 1225, 1265, 1287, 1317, 1319, 1329, 1338, 1354, 1400, 1412, 1417, 1432, 1464, 1472, 1480, 1485, 1485, 1488, 1491, 1495, 1497, 1506, 1508, 1524, 3018, 3039, 3046, 3048, 3052, 3060, 3066, 3081, 3122, 3128, 3129, 3131, 3136, 3138, 3142, 3150, 3154, 3161, 3168
Zero-point energy: 185.1 kcal/mol
Entropy at 298.15 K (vibrations below 60 cm^-1 counted as 60): 611.6 J/(mol K)
Rotational constants (GHz): 0.422, 0.358, 0.251